**Bond strengths, computed (gas phase, 298.15 K, some bonds left out, from a machine-learned potential, ±0.4 kcal/mol)**

**CC(O)(O)CO**

bond,radicals formed,bond dissociation enthalpy (kcal/mol)
C-C,C[C](O)O + [CH2]O,88.6
C-C,[CH3] + OC[C](O)O,91.7
C-H,CC(O)(O)[CH]O + [H],96.9
C-O,[CH2]C(C)(O)O + [OH],98.5
C-O,C[C](O)CO + [OH],101.0
C-H,[CH2]C(O)(O)CO + [H],103.3
O-H,CC(O)(O)C[O] + [H],107.7
O-H,CC([O])(O)CO + [H],108.0

**CC(O)(O)F**

bond,radicals formed,bond dissociation enthalpy (kcal/mol)
C-C,[CH3] + O[C](O)F,95.8
C-H,[CH2]C(O)(O)F + [H],105.1
C-O,C[C](O)F + [OH],106.6
O-H,CC([O])(O)F + [H],112.5
C-F,C[C](O)O + [F],123.6

**CC(O)(O)O**

bond,radicals formed,bond dissociation enthalpy (kcal/mol)
C-C,[CH3] + O[C](O)O,90.9
C-O,C[C](O)O + [OH],103.4
C-H,[CH2]C(O)(O)O + [H],104.2
O-H,CC([O])(O)O + [H],110.9

**CC(O)(O)OC(F)(F)F**

bond,radicals formed,bond dissociation enthalpy (kcal/mol)
C-C,[CH3] + O[C](O)OC(F)(F)F,92.6
C-O,C[C](O)OC(F)(F)F + [OH],102.4
C-O,C[C](O)O + [O]C(F)(F)F,103.0
C-H,[CH2]C(O)(O)OC(F)(F)F + [H],105.3
C-O,CC([O])(O)O + F[C](F)F,105.7
O-H,CC([O])(O)OC(F)(F)F + [H],112.5
C-F,CC(O)(O)O[C](F)F + [F],127.2

**CC(O)(O)S(C)(=O)=O**

bond,radicals formed,bond dissociation enthalpy (kcal/mol)
C-S,C[C](O)O + C[S](=O)=O,68.0
C-S,CC(O)(O)[S](=O)=O + [CH3],69.8
C-C,[CH3] + CS(=O)(=O)[C](O)O,89.4
C-O,C[C](O)S(C)(=O)=O + [OH],94.9
C-H,[CH2]C(O)(O)S(C)(=O)=O + [H],103.3
C-H,[CH2]S(=O)(=O)C(C)(O)O + [H],104.3

**CC(O)(O)[Si](C)(C)C**

bond,radicals formed,bond dissociation enthalpy (kcal/mol)
C-Si,C[C](O)O + C[Si](C)C,81.4
C-C,[CH3] + C[Si](C)(C)[C](O)O,84.2
O-H,CC([O])(O)[Si](C)(C)C + [H],90.9
C-O,C[C](O)[Si](C)(C)C + [OH],92.6
C-Si,C[Si](C)C(C)(O)O + [CH3],93.1
C-H,[CH2]C(O)(O)[Si](C)(C)C + [H],101.0
C-H,[CH2][Si](C)(C)C(C)(O)O + [H],101.2